Electron affinities of radicals (computed, isolated molecules, 298.15 K, machine-learned potential, ±1.9 kJ/mol)

radical: anion | electron affinity (kJ/mol)
[CH2]C(=O)CC(F)(F)F: [CH2-]C(=O)CC(F)(F)F | 217
CC(=O)[CH]C(F)(F)F: CC(=O)[CH-]C(F)(F)F | 261